Isomers (computed, gas phase, 298.15 K):

**C11H16ClN3O6 (±0.04 eV)**

isomer,ΔH relative to the lowest isomer listed (eV)
N[C@H]1[C@H](Cl)[C@]2(C(=O)CO)C[C@@H]([N+](=O)[O-])C[C@]12CC[N+](=O)[O-],3.523
CN(CC(=O)O[C@H]1CCOCO1)c1onnc1C[C@H](O)Cl,0.000

**C14H18S (±0.011 eV)**

isomer,ΔH relative to the lowest isomer listed (eV)
C=C[C@@H](C[C@@H](C=C)SC)c1ccccc1,0.002
C=C[C@H](C[C@@H](C=C)c1ccccc1)SC,0.000

**C13H13NO2 (±0.011 eV)**

isomer,ΔH relative to the lowest isomer listed (eV)
C#CCCOC(=O)/C=C\c1ccc(N)cc1,0.210
C#CCCOC(=O)/C=C/c1ccc(N)cc1,0.000

**C15H28N2S (±0.012 eV)**

isomer,ΔH relative to the lowest isomer listed (eV)
C=C(S)[C@H]1CC[C@H](C)[C@@H]2NCN[C@@H](C(C)(C)C)[C@H]21,0.817
C=C(S)[C@H]1CC[C@@H](C)[C@H]2NCN[C@@H](C(C)(C)C)[C@H]21,0.633
C=C(S)[C@H]1CC[C@H](C)[C@H]2NCN[C@H](C(C)(C)C)[C@@H]21,0.321
C=C(S)[C@H]1CC[C@H](C)[C@@H]2NCN[C@@H](C(C)(C)C)[C@@H]21,0.000

**C7H13NOS (±0.009 eV)**

isomer,ΔH relative to the lowest isomer listed (eV)
CC(=O)N[C@H]1CC[C@H](S)C1,0.049
CC(=O)N[C@H]1CC[C@@H](S)C1,0.000

**C17H22N4S (±0.04 eV)**

isomer,ΔH relative to the lowest isomer listed (eV)
CC(C)(C)c1ccn(C#C/C=C\CC(C)(C)c2cnns2)n1,2.611
c1ccc(CNc2cc(CCC[C@H]3CCCS3)nnn2)cc1,0.497
C[C@H]1CCC[C@@H](Cc2[nH]nc(/N=N/c3ccccc3)c2S)C1,0.349
C[C@H](C/N=C/c1cc2c(s1)C[C@@H]1CCC[C@H]1C2)c1cnn[nH]1,0.000

**C6H5F3O3 (±0.01 eV)**

isomer,ΔH relative to the lowest isomer listed (eV)
O=C[C@H]1COC(=O)[C@H]1C(F)(F)F,0.106
O=C[C@H]1COC(=O)[C@@H]1C(F)(F)F,0.000

**C10H9NO2 (±0.02 eV)**

isomer,ΔH relative to the lowest isomer listed (eV)
NCc1ccc2cc(C=O)oc2c1,1.210
CC(=O)c1cc2ccc(N)cc2o1,0.645
COc1ccc2ccc(O)cc2n1,0.449
COc1ccc2ccc(O)nc2c1,0.409
OCc1ccc2ccc(O)cc2n1,0.390
CC(=O)Nc1cc2ccccc2o1,0.308
OCc1ccc2ccc(O)nc2c1,0.186
Cc1cc2ccc(C(N)=O)cc2o1,0.000